**Computed acidities of NCCCCCBr (isolated molecules, 298.15 K, ±0.4 kcal/mol)**

| ion formed | atom | deprotonation enthalpy (kcal/mol) |
| --- | --- | --- |
| [NH-]CCCCCBr | N | 388.1 |